**Calculated acidities of N#CC(O)NC(=O)c1ccccc1 (isolated molecules, 298.15 K, ±0.02 eV)**

| ion formed | atom | deprotonation enthalpy (eV) |
| --- | --- | --- |
| N#CC(O)[N-]C(=O)c1ccccc1 | N | 14.386 |
| N#CC([O-])NC(=O)c1ccccc1 | O | 14.819 |
| N#C[C-](O)NC(=O)c1ccccc1 | C | 15.747 |